Computed bonds broken and formed (isolated molecules, 298.15 K, bond dissociation enthalpies in kJ/mol, ±2 kJ/mol):

CC(C)CC(=O)c1cccc(C(C)C)c1 + hydrogen ([H][H]) -> CC(C)c1cccc(C=O)c1 + isobutane (CC(C)C): ΔH -17.5 kJ/mol
  broken: C-C in CC(C)CC(=O)c1cccc(C(C)C)c1 353.2, H-H in hydrogen ([H][H]) 435.4
  formed: C-H in CC(C)c1cccc(C=O)c1 380.3, C-H in isobutane (CC(C)C) 425.8

N#Cc1ccc(C2CSCS2)cc1 + hydrogen fluoride (F) -> FC1CSCS1 + benzonitrile (N#Cc1ccccc1): ΔH 53.2 kJ/mol
  broken: C-C in N#Cc1ccc(C2CSCS2)cc1 395.7, F-H in hydrogen fluoride (F) 570.3
  formed: C-F in FC1CSCS1 439.4, C-H in benzonitrile (N#Cc1ccccc1) 473.4